Reaction energies, computed (gas phase, 298.15 K, machine-learned potential, ±0.03 eV)

reaction: reaction enthalpy (eV)
CN(CCl)COC(=O)CBr + hydrogen chloride, Cl ⇌ CN(C)COC(=O)CBr + chlorine, ClCl: 1.337
bromomethane, CBr + CC(=O)OCN(C)C ⇌ CN(C)COC(=O)CBr + methane, C: -0.010
CN(C)C(Cl)OC(=O)CBr + hydrogen chloride, Cl ⇌ CN(C)COC(=O)CBr + chlorine, ClCl: 1.321
CN(C)COC(=O)CN + hydrogen bromide, Br ⇌ CN(C)COC(=O)CBr + ammonia, N: -0.073